## Calculated bonds broken and formed (gas phase, 298.15 K, bond dissociation enthalpies in kJ/mol, from a machine-learned potential, ±2 kJ/mol)

CN(C)CC(N)CC#N + N → NN + CN(C)CCCC#N
Broken: N-C in CN(C)CC(N)CC#N 367.0, N-H in N 448.6
Formed: N-N in NN 273.5, C-H in CN(C)CCCC#N 420.0
ΔH = 815.6 - 693.5 = 122.1 kJ/mol

CN(C)CC(N)CF + Br → CN(C)CC(N)Br + CF
Broken: C-C in CN(C)CC(N)CF 350.2, Br-H in Br 364.7
Formed: C-Br in CN(C)CC(N)Br 277.5, C-H in CF 422.7
ΔH = 714.9 - 700.2 = 14.7 kJ/mol

COC(=O)CC(N)CF + OO → COC(=O)CC(O)CF + NO
Broken: C-N in COC(=O)CC(N)CF 370.4, O-O in OO 209.5
Formed: C-O in COC(=O)CC(O)CF 410.2, N-O in NO 265.9
ΔH = 579.9 - 676.1 = -96.2 kJ/mol

COC(=O)CC(N)O + OO → COC(=O)CC(O)O + NO
Broken: C-N in COC(=O)CC(N)O 370.1, O-O in OO 209.5
Formed: C-O in COC(=O)CC(O)O 415.6, N-O in NO 265.9
ΔH = 579.6 - 681.5 = -101.9 kJ/mol

COCC(N)CC(=O)OC + O → COCC(O)CC(=O)OC + N
Broken: C-N in COCC(N)CC(=O)OC 372.3, O-H in O 496.4
Formed: C-O in COCC(O)CC(=O)OC 412.5, N-H in N 448.6
ΔH = 868.7 - 861.1 = 7.6 kJ/mol